Bond lengths and angles, calculated (gas phase, atoms numbered as in the SMILES, hydrogens last):

CCO[C@H]1C[C@@H](C)N[C@H]1C(C)C

bond	length (Å)
C1-C2	1.509
C2-O3	1.413
O3-C4	1.421
C4-C5	1.532
C5-C6	1.554
C6-C7	1.514
C6-N8	1.470
N8-C9	1.465
C9-C10	1.521
C10-C11	1.524
C10-C12	1.524
C9-C4	1.532

angle	value (degrees)
C1-C2-O3	108.2
C2-O3-C4	113.0
O3-C4-C5	111.4
O3-C4-C9	107.2
C5-C4-C9	102.6
C4-C5-C6	104.6
C5-C6-C7	114.0
C5-C6-N8	106.7
C7-C6-N8	111.2
C6-N8-C9	104.8
N8-C9-C10	113.0
N8-C9-C4	104.2
C10-C9-C4	116.2
C9-C10-C11	110.8

CCO[C@H]1C[C@@H](C)N[C@@H]1C(C)C

bond	length (Å)
C1-C2	1.509
C2-O3	1.414
O3-C4	1.409
C4-C5	1.526
C5-C6	1.519
C6-C7	1.514
C6-N8	1.466
N8-C9	1.473
C9-C10	1.529
C10-C11	1.525
C10-C12	1.525
C9-C4	1.536

angle	value (degrees)
C1-C2-O3	108.1
C2-O3-C4	112.8
O3-C4-C5	115.5
O3-C4-C9	109.2
C5-C4-C9	104.4
C4-C5-C6	101.7
C5-C6-C7	114.9
C5-C6-N8	101.5
C7-C6-N8	111.4
C6-N8-C9	109.1
N8-C9-C10	114.2
N8-C9-C4	104.4
C10-C9-C4	113.4
C9-C10-C11	111.0